Acidities of NC(=O)Nc1ccncc1, calculated (isolated molecules, 298.15 K, from a machine-learned potential, ±0.5 kcal/mol):

ion formed: atom; deprotonation enthalpy (kcal/mol)
NC(=O)[N-]c1ccncc1: N; 339.9
[NH-]C(=O)Nc1ccncc1: N; 345.5